Calculated vibrations (isolated molecules, harmonic)

COC(=O)[C@]1(S)C[C@H](S)C[C@H]2[C@H]1[C@@H](OC[C@@H]1CCCN1)C[C@@H]2OC, C17H29NO4S2

Vibrational wavenumbers, cm⁻¹: 20, 28, 31, 36, 59, 63, 78, 85, 92, 100, 121, 129, 142, 152, 176, 197, 200, 207, 216, 226, 236, 244, 255, 284, 296, 299, 327, 329, 340, 371, 398, 412, 428, 454, 495, 521, 558, 571, 587, 611, 640, 666, 695, 738, 783, 785, 810, 848, 866, 875, 882, 889, 897, 902, 917, 923, 928, 943, 975, 995, 1015, 1023, 1033, 1036, 1045, 1050, 1076, 1083, 1097, 1112, 1114, 1130, 1140, 1147, 1154, 1168, 1174, 1184, 1190, 1192, 1197, 1210, 1222, 1224, 1229, 1245, 1260, 1265, 1268, 1277, 1281, 1292, 1300, 1310, 1310, 1318, 1327, 1335, 1340, 1344, 1357, 1365, 1368, 1377, 1389, 1391, 1401, 1431, 1442, 1471, 1477, 1481, 1482, 1487, 1493, 1495, 1501, 1502, 1505, 1514, 1517, 1518, 1520, 1770, 2690, 2700, 2958, 2994, 2998, 3000, 3008, 3029, 3030, 3032, 3039, 3045, 3047, 3052, 3053, 3054, 3058, 3063, 3065, 3095, 3102, 3109, 3110, 3112, 3121, 3141, 3154, 3178, 3475
Zero-point energy: 12.325 eV
Entropy at 298.15 K (vibrations below 60 cm^-1 counted as 60): 719.5 J/(mol K)
Rotational constants (GHz): 0.261, 0.145, 0.114

NCCC(=O)OCCC(=O)O, C6H11NO4

Vibrational wavenumbers, cm⁻¹: 30, 39, 56, 65, 106, 151, 188, 217, 288, 304, 332, 409, 462, 519, 528, 593, 643, 654, 677, 794, 859, 874, 908, 916, 953, 1036, 1077, 1097, 1107, 1127, 1167, 1182, 1237, 1242, 1261, 1302, 1339, 1357, 1388, 1410, 1436, 1451, 1457, 1475, 1503, 1510, 1657, 1786, 1814, 3007, 3059, 3069, 3089, 3104, 3108, 3117, 3167, 3512, 3597, 3773
Zero-point energy: 4.933 eV
Entropy at 298.15 K (vibrations below 60 cm^-1 counted as 60): 461.1 J/(mol K)
Rotational constants (GHz): 2.751, 0.422, 0.393